Reaction enthalpies from bond strengths (computed, gas phase, 298.15 K, bond dissociation enthalpies in kJ/mol, ±2 kJ/mol)

CP(C)C(C=O)C=CN + chlorine, ClCl → CP(C)C(Cl)C=O + NC=CCl
Broken: C-C in CP(C)C(C=O)C=CN 378.9, Cl-Cl in chlorine, ClCl 242.0
Formed: C-Cl in CP(C)C(Cl)C=O 289.2, C-Cl in NC=CCl 411.2
ΔH = 620.9 - 700.4 = -79.5 kJ/mol

CP(C)C(C=O)C=C[N+](=O)[O-] + hydrogen, [H][H] → O=[NH+][O-] + C=CC(C=O)P(C)C
Broken: N-C in CP(C)C(C=O)C=C[N+](=O)[O-] 298.4, H-H in hydrogen, [H][H] 435.4
Formed: N-H in O=[NH+][O-] 294.5, C-H in C=CC(C=O)P(C)C 464.0
ΔH = 733.8 - 758.5 = -24.7 kJ/mol

CS(=O)C(C=O)C=CC#N + hydrogen chloride, Cl → CS(=O)C(Cl)(C=O)C=CC#N + hydrogen, [H][H]
Broken: C-H in CS(=O)C(C=O)C=CC#N 328.2, Cl-H in hydrogen chloride, Cl 431.1
Formed: C-Cl in CS(=O)C(Cl)(C=O)C=CC#N 245.4, H-H in hydrogen, [H][H] 435.4
ΔH = 759.3 - 680.8 = 78.5 kJ/mol

CS(=O)C(C=O)C=CC(N)=O + hydrogen peroxide, OO → CS(=O)C(C=O)C=CO + NC(=O)O
Broken: C-C in CS(=O)C(C=O)C=CC(N)=O 422.7, O-O in hydrogen peroxide, OO 209.5
Formed: C-O in CS(=O)C(C=O)C=CO 483.5, C-O in NC(=O)O 457.1
ΔH = 632.2 - 940.6 = -308.4 kJ/mol

CS(=O)C(C=O)C=CCC(=O)O + water, O → CS(=O)C(C=CCC(=O)O)C(=O)O + hydrogen, [H][H]
Broken: C-H in CS(=O)C(C=O)C=CCC(=O)O 376.4, O-H in water, O 496.4
Formed: C-O in CS(=O)C(C=CCC(=O)O)C(=O)O 458.8, H-H in hydrogen, [H][H] 435.4
ΔH = 872.8 - 894.2 = -21.4 kJ/mol

CSC(C=O)C=CC#N + hydrogen chloride, Cl → N#CC=CCl + CSCC=O
Broken: C-C in CSC(C=O)C=CC#N 359.9, Cl-H in hydrogen chloride, Cl 431.1
Formed: C-Cl in N#CC=CCl 400.9, C-H in CSCC=O 347.3
ΔH = 791.0 - 748.2 = 42.8 kJ/mol